Geometry and vibrations of CN[C@H]1NC[C@@H]2CC[C@H](C)[C@H]21, C9H18N2 (calculated, isolated molecules, Å, at the energy minimum):

Harmonic vibrations (cm^-1): 78, 96, 122, 168, 179, 213, 228, 256, 302, 394, 400, 442, 458, 532, 551, 616, 667, 762, 797, 849, 872, 885, 922, 935, 956, 971, 986, 1029, 1054, 1079, 1086, 1117, 1127, 1151, 1159, 1167, 1172, 1190, 1204, 1240, 1249, 1267, 1294, 1302, 1314, 1318, 1340, 1356, 1373, 1385, 1410, 1413, 1419, 1443, 1462, 1470, 1493, 1499, 1506, 1506, 1514, 1526, 1528, 2949, 2960, 2971, 2997, 3024, 3031, 3041, 3046, 3051, 3082, 3086, 3089, 3097, 3103, 3108, 3127, 3540, 3584
Zero-point energy: 168.2 kcal/mol
Entropy at 298.15 K (vibrations below 60 cm^-1 counted as 60): 425.0 J/(mol K)
Rotational constants (GHz): 1.337, 1.110, 0.699

29
CN[C@H]1NC[C@@H]2CC[C@H](C)[C@H]21
C -0.253 2.180 1.203
H 0.889 3.048 -0.304
H 0.807 -3.310 -0.234
H 0.219 -0.003 2.999
H 0.327 -2.197 2.184
H -0.852 -1.441 -0.464
C -0.633 -0.231 2.355
H 1.443 -2.045 -1.284
C 0.386 0.135 0.249
H 0.609 0.407 -3.474
H -1.350 -2.200 1.683
H -1.530 -0.202 2.971
C 0.376 1.138 -0.900
C 1.125 -2.268 -0.265
H 1.995 -2.165 0.386
C -0.662 0.724 1.176
N -0.702 0.879 -1.847
H -1.103 -0.011 -3.690
C -0.434 -1.612 1.664
C -0.295 0.043 -2.964
H -1.625 0.643 0.662
H -0.093 -0.970 -2.620
C 0.014 -1.338 0.194
H 1.342 1.191 -1.421
H 0.602 2.318 1.874
H -1.022 1.779 -2.176
N 0.108 2.418 -0.218
H -1.046 2.863 1.506
H 1.358 0.228 0.755